Interaction energies, computed (isolated molecules, molecules kept rigid in the shapes that they have in contact, zero with the same shapes far apart, machine-learned potential, ±0.1 kcal/mol)

C[C@@](N)(O)CN and c1ccccc1, C···C

distance (Å): interaction energy (kcal/mol)
- 3.22: -1.7
- 3.42: -3.2
- 3.62: -3.5
- 3.82: -3.3
- 4.02: -3.0
- 4.32: -2.3
- 4.62: -1.7
- 5.12: -1.1
- 5.62: -0.7
- 6.62: -0.3
- 7.62: -0.2
- 9.62: -0.1

CC(=O)O and c1ccc2ccccc2c1, C···C

- 2.91: -2.3
- 3.11: -4.9
- 3.31: -5.5
- 3.51: -5.2
- 3.71: -4.5
- 4.01: -3.5
- 4.31: -2.6
- 4.81: -1.5
- 5.31: -0.9
- 6.31: -0.4
- 7.31: -0.2
- 9.31: -0.1